Reaction energies (calculated, gas phase, 298.15 K, machine-learned potential, ±3 kJ/mol)

reaction: type; heat of reaction (kJ/mol); ΔG (kJ/mol)
CS(=O)(=O)c1cc(C2CC2)no1 + [H][H] (hydrogen) → CCCc1cc(S(C)(=O)=O)on1: opening of the three-membered ring with hydrogen; -150.6; -118.0
CS(=O)(=O)c1cc(C2CC2)no1 + [H][H] (hydrogen) → CC(C)c1cc(S(C)(=O)=O)on1: opening of the three-membered ring with hydrogen; -155.8; -123.1
CS(=O)(=O)c1cc(C2CC2)no1 + ClCl (chlorine) → O=S(=O)(CCl)c1cc(C2CC2)no1 + Cl (hydrogen chloride): chlorination of a saturated carbon; -93.5; -90.4
CS(=O)(=O)c1cc(C2CC2)no1 + ClCl (chlorine) → CS(=O)(=O)c1onc(C2CC2)c1Cl + Cl (hydrogen chloride): chlorination of the aromatic ring; -94.8; -92.3
CS(=O)(=O)c1cc(C2CC2)no1 + O[N+](=O)[O-] (nitric acid) → CS(=O)(=O)c1onc(C2CC2)c1[N+](=O)[O-] + O (water): nitration of the aromatic ring with nitric acid; -78.5; -71.0
CS(=O)(=O)c1cc(C2CC2)no1 + ClCl (chlorine) → CS(=O)(=O)c1cc(C2(Cl)CC2)no1 + Cl (hydrogen chloride): chlorination of a saturated carbon; -112.1; -108.4
CS(=O)(=O)c1cc(C=O)on1 + [H][H] (hydrogen) → CS(=O)(=O)c1cc(CO)on1: hydrogenation of the C=O bond; -81.6; -46.5
CS(=O)(=O)c1cc(C=O)on1 + C (methane) → C=O (formaldehyde) + Cc1cc(S(C)(=O)=O)no1: exchange of groups with methane; 16.7; 10.1
CS(=O)(=O)c1cc(C=O)on1 + ClCl (chlorine) → CS(=O)(=O)c1noc(C=O)c1Cl + Cl (hydrogen chloride): chlorination of the aromatic ring; -89.4; -87.1
CS(=O)(=O)c1cc(C=O)on1 + O[N+](=O)[O-] (nitric acid) → CS(=O)(=O)c1noc(C=O)c1[N+](=O)[O-] + O (water): nitration of the aromatic ring with nitric acid; -65.6; -58.7
CS(=O)(=O)c1cc(C=O)on1 + C#N (hydrogen cyanide) → CS(=O)(=O)c1cc(C(O)C#N)on1: addition of hydrogen cyanide to the carbonyl group; -41.9; 3.8
CS(=O)(=O)c1cc(C=O)on1 + CN (methylamine) → CN=Cc1cc(S(C)(=O)=O)no1 + O (water): imine formation with methylamine; -36.9; -31.5
CS(=O)(=O)c1cc(C=O)on1 + NO (hydroxylamine) → CS(=O)(=O)c1cc(C=NO)on1 + O (water): oxime formation; -68.1; -60.5
CS(=O)(=O)c1cc(C=O)on1 + CO (methanol) → COC(O)c1cc(S(C)(=O)=O)no1: addition of methanol to the carbonyl group; -50.5; 2.0